## Bond dissociation enthalpy by substituent (computed, gas phase, 298.15 K, ±0.5 kcal/mol)

substituent	molecule	product	bond dissociation enthalpy (kcal/mol)
H	C=CCOC(C)=N	[CH2]C=C + CC(=N)[O]	64.7
trifluoromethyl	C=CCOC(=N)CC(F)(F)F	[CH2]C=C + N=C([O])CC(F)(F)F	66.0
4-aminophenyl	C=CCOC(=N)Cc1ccc(N)cc1	[CH2]C=C + N=C([O])Cc1ccc(N)cc1	66.6
2-furyl	C=CCOC(=N)Cc1ccco1	[CH2]C=C + N=C([O])Cc1ccco1	66.6
trifluoromethoxy	C=CCOC(=N)COC(F)(F)F	[CH2]C=C + N=C([O])COC(F)(F)F	67.9

substituent	molecule	product	bond dissociation enthalpy (kcal/mol)
methoxycarbonyl	COC(=O)CCCCC(C)C	COC(=O)C[CH]CCC(C)C + [H]	99.2
nitrooxy	CC(C)CCCCO[N+](=O)[O-]	CC(C)CC[CH]CO[N+](=O)[O-] + [H]	99.3
cyclopropyl	CC(C)CCCCC1CC1	CC(C)CC[CH]CC1CC1 + [H]	99.4
carboxy	CC(C)CCCCC(=O)O	CC(C)CC[CH]CC(=O)O + [H]	99.6
acetoxy	CC(=O)OCCCCC(C)C	CC(=O)OC[CH]CCC(C)C + [H]	99.9

substituent	molecule	product	bond dissociation enthalpy (kcal/mol)
cyclopropyl	COP(=O)(OC)c1ccc(C2CC2)cc1	COP(=O)(OC)c1c[c]c(C2CC2)cc1 + [H]	112.2
phenyl	COP(=O)(OC)c1ccc(-c2ccccc2)cc1	COP(=O)(OC)c1c[c]c(-c2ccccc2)cc1 + [H]	112.8
ethynyl	C#Cc1ccc(P(=O)(OC)OC)cc1	C#Cc1[c]cc(P(=O)(OC)OC)cc1 + [H]	114.1
bromo	COP(=O)(OC)c1ccc(Br)cc1	COP(=O)(OC)c1c[c]c(Br)cc1 + [H]	114.2
methoxy	COc1ccc(P(=O)(OC)OC)cc1	COc1[c]cc(P(=O)(OC)OC)cc1 + [H]	114.9